Proton affinities, computed (gas phase, 298.15 K, ±2 kJ/mol)

COC=CC=Nc1ccc(F)cc1:

ion formed	atom	proton affinity (kJ/mol)
COC=CC=[NH+]c1ccc(F)cc1	N	966.4
C[OH+]C=CC=Nc1ccc(F)cc1	O	746.6

COCC=CC=N:

ion formed	atom	proton affinity (kJ/mol)
COCC=CC=[NH2+]	N	952.7

COCC=CC=NCCl:

ion formed	atom	proton affinity (kJ/mol)
COCC=CC=[NH+]CCl	N	941.8